One bond to hydrogen stretched or pressed: calculated positions (pm) and forces (nN, ±0.014); atoms in the order of the SMILES, hydrogens last

molecule	bond	relaxed length (pm)	length (pm)	force on H, away from its neighbour (nN)	energy above the relaxed shape (zJ)
C=C(/C=C\[Si](C)(C)C)c1ccco1	C6–H20	109.1	131.0	-6.297	84

C=C(/C=C\[Si](C)(C)C)c1ccco1:

atom x y z Fx Fy Fz
C1 -103.9 145.8 140.6 -0.026 -0.026 0.032
C2 -142.6 61.1 44.0 -0.007 -0.007 0.041
C3 -114.0 87.5 -98.7 0.048 0.017 -0.069
C4 8.8 95.3 -152.3 -0.039 0.015 0.046
Si5 174.2 57.1 -72.3 -0.208 -0.255 -0.070
C6 289.6 17.5 -214.0 -1.934 -4.100 -2.913
C7 162.8 -91.4 40.2 0.005 0.019 0.034
C8 242.6 203.9 21.1 0.036 0.039 -0.071
C9 -217.3 -60.2 72.1 0.002 0.030 0.042
C10 -255.4 -163.9 -7.7 0.000 -0.019 -0.054
C11 -324.9 -256.3 76.3 0.021 0.026 0.012
C12 -323.6 -202.0 200.4 -0.027 -0.004 0.020
O13 -258.8 -82.5 200.2 0.019 -0.002 -0.031
H14 -52.0 236.9 115.1 0.014 0.013 -0.006
H15 -126.0 126.0 244.5 0.001 0.003 -0.030
H16 -201.6 100.3 -161.9 0.008 -0.004 0.007
H17 11.7 118.8 -258.5 0.007 -0.003 -0.014
H18 389.0 -8.7 -177.5 -0.041 -0.272 -0.170
H19 300.4 103.1 -281.0 -0.097 -0.262 -0.193
H20 244.9 -83.2 -284.8 2.188 4.842 3.380
H21 122.3 -177.7 -13.0 0.002 0.012 -0.009
H22 262.2 -118.1 76.7 -0.006 -0.002 -0.006
H23 99.1 -72.3 126.5 0.017 -0.002 -0.009
H24 185.0 223.9 111.5 -0.002 -0.024 -0.012
H25 345.9 185.1 50.7 0.018 0.002 0.014
H26 241.2 294.0 -40.4 0.006 -0.013 0.016
H27 -234.8 -172.9 -112.9 0.000 -0.001 0.024
H28 -369.3 -350.1 48.3 -0.015 -0.020 -0.009
H29 -362.8 -233.8 295.1 0.006 -0.001 0.001